Computed bond dissociation enthalpy by substituent (isolated molecules, 298.15 K, machine-learned potential, ±0.02 eV)

substituent	molecule	product	bond dissociation enthalpy (eV)
amino	CC(=O)C(N)C(=O)NCN	CC(=O)[CH]C(=O)NCN + [NH2]	3.453
H	CNC(=O)C(N)C(C)=O	CNC(=O)[CH]C(C)=O + [NH2]	3.454
mercapto	CC(=O)C(N)C(=O)NCS	CC(=O)[CH]C(=O)NCS + [NH2]	3.459
hydroxy	CC(=O)C(N)C(=O)NCO	CC(=O)[CH]C(=O)NCO + [NH2]	3.459
isopropyl	CC(=O)C(N)C(=O)NCC(C)C	CC(=O)[CH]C(=O)NCC(C)C + [NH2]	3.459
methyl	CCNC(=O)C(N)C(C)=O	CCNC(=O)[CH]C(C)=O + [NH2]	3.460
carbamoyl	CC(=O)C(N)C(=O)NCC(N)=O	CC(=O)[CH]C(=O)NCC(N)=O + [NH2]	3.461
ethyl	CCCNC(=O)C(N)C(C)=O	CCCNC(=O)[CH]C(C)=O + [NH2]	3.462
hydroxymethyl	CC(=O)C(N)C(=O)NCCO	CC(=O)[CH]C(=O)NCCO + [NH2]	3.462
bromo	CC(=O)C(N)C(=O)NCBr	CC(=O)[CH]C(=O)NCBr + [NH2]	3.464
vinyl	C=CCNC(=O)C(N)C(C)=O	C=CCNC(=O)[CH]C(C)=O + [NH2]	3.465
ethynyl	C#CCNC(=O)C(N)C(C)=O	C#CCNC(=O)[CH]C(C)=O + [NH2]	3.465
chloro	CC(=O)C(N)C(=O)NCCl	CC(=O)[CH]C(=O)NCCl + [NH2]	3.467
cyclopropyl	CC(=O)C(N)C(=O)NCC1CC1	CC(=O)[CH]C(=O)NCC1CC1 + [NH2]	3.469
acetamido	CC(=O)NCNC(=O)C(N)C(C)=O	CC(=O)[CH]C(=O)NCNC(C)=O + [NH2]	3.469
tert-butyl	CC(=O)C(N)C(=O)NCC(C)(C)C	CC(=O)[CH]C(=O)NCC(C)(C)C + [NH2]	3.473
methylsulfonyl	CC(=O)C(N)C(=O)NCS(C)(=O)=O	CC(=O)[CH]C(=O)NCS(C)(=O)=O + [NH2]	3.474
methoxycarbonyl	COC(=O)CNC(=O)C(N)C(C)=O	COC(=O)CNC(=O)[CH]C(C)=O + [NH2]	3.490
carboxy	CC(=O)C(N)C(=O)NCC(=O)O	CC(=O)[CH]C(=O)NCC(=O)O + [NH2]	3.493
acetyl	CC(=O)CNC(=O)C(N)C(C)=O	CC(=O)[CH]C(=O)NCC(C)=O + [NH2]	3.496

substituent	molecule	product	bond dissociation enthalpy (eV)
cyclopropyl	NC(C(=O)NCOc1ccccc1)C1CC1	[NH]C(=O)C(N)C1CC1 + [CH2]Oc1ccccc1	4.283
2-thienyl	NC(C(=O)NCOc1ccccc1)c1cccs1	[NH]C(=O)C(N)c1cccs1 + [CH2]Oc1ccccc1	4.288
H	NCC(=O)NCOc1ccccc1	[NH]C(=O)CN + [CH2]Oc1ccccc1	4.289
carbamoyl	NC(=O)C(N)C(=O)NCOc1ccccc1	[NH]C(=O)C(N)C(N)=O + [CH2]Oc1ccccc1	4.296
cyanomethyl	N#CCC(N)C(=O)NCOc1ccccc1	N#CCC(N)C([NH])=O + [CH2]Oc1ccccc1	4.324
methoxycarbonyl	COC(=O)C(N)C(=O)NCOc1ccccc1	COC(=O)C(N)C([NH])=O + [CH2]Oc1ccccc1	4.350
2-hydroxyethyl	NC(CCO)C(=O)NCOc1ccccc1	[NH]C(=O)C(N)CCO + [CH2]Oc1ccccc1	4.390
trimethylsilyl	C[Si](C)(C)C(N)C(=O)NCOc1ccccc1	C[Si](C)(C)C(N)C([NH])=O + [CH2]Oc1ccccc1	4.403

substituent	molecule	product	bond dissociation enthalpy (eV)
fluoro	CN(C)c1cnccc1F	CN(C)c1[c]nccc1F + [H]	4.498
acetyl	CC(=O)c1ccncc1N(C)C	CC(=O)c1ccn[c]c1N(C)C + [H]	4.559
benzyl	CN(C)c1cnccc1Cc1ccccc1	CN(C)c1[c]nccc1Cc1ccccc1 + [H]	4.565
dimethylamino	CN(C)c1ccncc1N(C)C	CN(C)c1[c]nccc1N(C)C + [H]	4.566
phenyl	CN(C)c1cnccc1-c1ccccc1	CN(C)c1[c]nccc1-c1ccccc1 + [H]	4.566
tert-butyl	CN(C)c1cnccc1C(C)(C)C	CN(C)c1[c]nccc1C(C)(C)C + [H]	4.570
ethyl	CCc1ccncc1N(C)C	CCc1ccn[c]c1N(C)C + [H]	4.570
hydroxymethyl	CN(C)c1cnccc1CO	CN(C)c1[c]nccc1CO + [H]	4.571
formyl	CN(C)c1cnccc1C=O	CN(C)c1[c]nccc1C=O + [H]	4.571
bromo	CN(C)c1cnccc1Br	CN(C)c1[c]nccc1Br + [H]	4.571
mercapto	CN(C)c1cnccc1S	CN(C)c1[c]nccc1S + [H]	4.573
vinyl	C=Cc1ccncc1N(C)C	C=Cc1ccn[c]c1N(C)C + [H]	4.575
ethynyl	C#Cc1ccncc1N(C)C	C#Cc1ccn[c]c1N(C)C + [H]	4.576
chloro	CN(C)c1cnccc1Cl	CN(C)c1[c]nccc1Cl + [H]	4.578
methylsulfonyl	CN(C)c1cnccc1S(C)(=O)=O	CN(C)c1[c]nccc1S(C)(=O)=O + [H]	4.581
amino	CN(C)c1cnccc1N	CN(C)c1[c]nccc1N + [H]	4.585
hydroxy	CN(C)c1cnccc1O	CN(C)c1[c]nccc1O + [H]	4.588
methylthio	CSc1ccncc1N(C)C	CSc1ccn[c]c1N(C)C + [H]	4.590
trifluoromethyl	CN(C)c1cnccc1C(F)(F)F	CN(C)c1[c]nccc1C(F)(F)F + [H]	4.590
acetoxy	CC(=O)Oc1ccncc1N(C)C	CC(=O)Oc1ccn[c]c1N(C)C + [H]	4.595